Heats of reaction, calculated (gas phase, 298.15 K, machine-learned potential, ±0.02 eV)

reaction,type,reaction enthalpy (eV),Gibbs energy of reaction (eV)
N#CC(O)CBr → N#CC=CBr + O,loss of water,0.381,-0.108
N#CC(O)CBr + O → NC(=O)C(O)CBr,addition of water to the C≡N bond,-1.065,-0.577
N#CC(O)CCCO + ClCl → N#CC(O)CCC(O)Cl + Cl,chlorination of a saturated carbon,-1.365,-1.376
N#CC(O)CCCO → C=CCC(O)C#N + O,loss of water,0.445,-0.068
N#CC(O)CF + O → NC(=O)C(O)CF,addition of water to the C≡N bond,-1.091,-0.583
N#CC(O)CF + C → CCF + N#CCO,exchange of groups with methane,0.164,0.069
N#CC(O)COC(F)(F)F + C → CC(O)C#N + COC(F)(F)F,exchange of groups with methane,0.079,-0.034
N#CC(O)COC(F)(F)F + ClCl → N#CC(O)C(Cl)OC(F)(F)F + Cl,chlorination of a saturated carbon,-1.136,-1.103